Computed deprotonation enthalpies of CC(=O)NCCCCCC(=O)O (isolated molecules, 298.15 K, ±2 kJ/mol):

ion formed: atom; deprotonation enthalpy (kJ/mol)
- CC(=O)NCCCCCC(=O)[O-]: O; 1382.9
- CC(=O)[N-]CCCCCC(=O)O: N; 1442.4
- CC(=O)NCCCC[CH-]C(=O)O: C; 1481.8
- [CH2-]C(=O)NCCCCCC(=O)O: C; 1498.5